## Computed electron affinities of radicals (gas phase, 298.15 K, machine-learned potential, ±2 kJ/mol)

radical: anion, electron affinity (kJ/mol)
- c1nnnn1CNCC1CCCC2C[N]CNCCC21: c1nnnn1CNCC1CCCC2C[N-]CNCCC21, 141
- c1nnnn1CNCC1CCCC2CNC[N]CCC21: c1nnnn1CNCC1CCCC2CNC[N-]CCC21, 172
- [CH2]C(=O)NC=CCc1ccccc1: [CH2-]C(=O)NC=CCc1ccccc1, 186
- C[C](C[N+](=O)[O-])C(=O)O: C[C-](C[N+](=O)[O-])C(=O)O, 226
- C=CC1CCC2=C(CC1C=C)N=C[N]2: C=CC1CCc2[n-]cnc2CC1C=C, 240
- CC(=O)[N]C=CCc1ccccc1: CC(=O)[N-]C=CCc1ccccc1, 248
- [C]#CCN(C)[N+](=O)[O-]: [C-]#CCN(C)[N+](=O)[O-], 350
- CC(C[N+](=O)[O-])C([O])=O: CC(C[N+](=O)[O-])C(=O)[O-], 390